## Proton affinities, computed (gas phase, 298.15 K, ±2 kJ/mol)

### CCOc1cccs1

ion formed,atom,proton affinity (kJ/mol)
CC[OH+]c1cccs1,O,776

### CCOc1ccnc(C(C)C)c1OC

ion formed,atom,proton affinity (kJ/mol)
CCOc1cc[nH+]c(C(C)C)c1OC,N,993
CCOc1ccnc(C(C)C)c1[OH+]C,O,825
CC[OH+]c1ccnc(C(C)C)c1OC,O,811

### CCOc1ccnc(CC(=O)c2cncc(N)c2C)c1S

ion formed,atom,proton affinity (kJ/mol)
CCOc1cc[nH+]c(CC(=O)c2cncc(N)c2C)c1S,N,1001
CCOc1ccnc(CC(=O)c2c[nH+]cc(N)c2C)c1S,N,983
CCOc1ccnc(CC(=O)c2cncc([NH3+])c2C)c1S,N,880
CC[OH+]c1ccnc(CC(=O)c2cncc(N)c2C)c1S,O,812

### CCOc1ccnc(CC(O)c2nncc3ccccc23)c1

ion formed,atom,proton affinity (kJ/mol)
CCOc1cc[nH+]c(CC(O)c2nncc3ccccc23)c1,N,1026
CCOc1ccnc(CC(O)c2[nH+]ncc3ccccc23)c1,N,1017
CCOc1ccnc(CC(O)c2n[nH+]cc3ccccc23)c1,N,981

### CCOc1ccnc2c1CCCC2

ion formed,atom,proton affinity (kJ/mol)
CCOc1cc[nH+]c2c1CCCC2,N,999
CC[OH+]c1ccnc2c1CCCC2,O,788